Computed bond lengths and angles (gas phase, atoms numbered as in the SMILES, hydrogens last):

C=CO[C@@H](/C=C/P(C)C)[C@H]1CO1

{"bond": "C1=C2", "length_angstrom": 1.332}
{"bond": "C2-O3", "length_angstrom": 1.358}
{"bond": "O3-C4", "length_angstrom": 1.419}
{"bond": "C4-C5", "length_angstrom": 1.502}
{"bond": "C5=C6", "length_angstrom": 1.334}
{"bond": "C6-P7", "length_angstrom": 1.814}
{"bond": "P7-C8", "length_angstrom": 1.840}
{"bond": "P7-C9", "length_angstrom": 1.840}
{"bond": "C4-C10", "length_angstrom": 1.508}
{"bond": "C10-C11", "length_angstrom": 1.458}
{"bond": "C11-O12", "length_angstrom": 1.434}
{"bond": "O12-C10", "length_angstrom": 1.424}

{"angle": "C1-C2-O3", "value_degrees": 128.1}
{"angle": "C2-O3-C4", "value_degrees": 117.3}
{"angle": "O3-C4-C5", "value_degrees": 113.5}
{"angle": "O3-C4-C10", "value_degrees": 105.8}
{"angle": "C5-C4-C10", "value_degrees": 110.2}
{"angle": "C4-C5-C6", "value_degrees": 124.9}
{"angle": "C5-C6-P7", "value_degrees": 122.0}
{"angle": "C6-P7-C8", "value_degrees": 98.7}
{"angle": "C6-P7-C9", "value_degrees": 98.6}
{"angle": "C8-P7-C9", "value_degrees": 98.2}
{"angle": "C4-C10-C11", "value_degrees": 120.5}
{"angle": "C4-C10-O12", "value_degrees": 114.5}
{"angle": "C11-C10-O12", "value_degrees": 59.7}
{"angle": "C10-C11-O12", "value_degrees": 59.0}

C=CO[C@@H](/C=C\P(C)C)CF

{"bond": "C1=C2", "length_angstrom": 1.333}
{"bond": "C2-O3", "length_angstrom": 1.357}
{"bond": "O3-C4", "length_angstrom": 1.423}
{"bond": "C4-C5", "length_angstrom": 1.502}
{"bond": "C5=C6", "length_angstrom": 1.337}
{"bond": "C6-P7", "length_angstrom": 1.818}
{"bond": "P7-C8", "length_angstrom": 1.836}
{"bond": "P7-C9", "length_angstrom": 1.839}
{"bond": "C4-C10", "length_angstrom": 1.511}
{"bond": "C10-F11", "length_angstrom": 1.383}

{"angle": "C1-C2-O3", "value_degrees": 128.3}
{"angle": "C2-O3-C4", "value_degrees": 116.7}
{"angle": "O3-C4-C5", "value_degrees": 110.7}
{"angle": "O3-C4-C10", "value_degrees": 106.5}
{"angle": "C5-C4-C10", "value_degrees": 111.6}
{"angle": "C4-C5-C6", "value_degrees": 125.5}
{"angle": "C5-C6-P7", "value_degrees": 124.8}
{"angle": "C6-P7-C8", "value_degrees": 98.6}
{"angle": "C6-P7-C9", "value_degrees": 98.8}
{"angle": "C8-P7-C9", "value_degrees": 98.9}
{"angle": "C4-C10-F11", "value_degrees": 110.9}

C=CO[C@@H](/C=C/P(C)C)CO

{"bond": "C1=C2", "length_angstrom": 1.332}
{"bond": "C2-O3", "length_angstrom": 1.359}
{"bond": "O3-C4", "length_angstrom": 1.423}
{"bond": "C4-C5", "length_angstrom": 1.499}
{"bond": "C5=C6", "length_angstrom": 1.334}
{"bond": "C6-P7", "length_angstrom": 1.814}
{"bond": "P7-C8", "length_angstrom": 1.840}
{"bond": "P7-C9", "length_angstrom": 1.839}
{"bond": "C4-C10", "length_angstrom": 1.520}
{"bond": "C10-O11", "length_angstrom": 1.410}

{"angle": "C1-C2-O3", "value_degrees": 128.1}
{"angle": "C2-O3-C4", "value_degrees": 117.6}
{"angle": "O3-C4-C5", "value_degrees": 113.5}
{"angle": "O3-C4-C10", "value_degrees": 105.1}
{"angle": "C5-C4-C10", "value_degrees": 110.7}
{"angle": "C4-C5-C6", "value_degrees": 125.3}
{"angle": "C5-C6-P7", "value_degrees": 121.8}
{"angle": "C6-P7-C8", "value_degrees": 98.5}
{"angle": "C6-P7-C9", "value_degrees": 99.1}
{"angle": "C8-P7-C9", "value_degrees": 98.4}
{"angle": "C4-C10-O11", "value_degrees": 111.8}

C=CO[C@@H](/C=C/P(C)C)Oc1ccccc1

{"bond": "C1=C2", "length_angstrom": 1.328}
{"bond": "C2-O3", "length_angstrom": 1.369}
{"bond": "O3-C4", "length_angstrom": 1.415}
{"bond": "C4-C5", "length_angstrom": 1.500}
{"bond": "C5=C6", "length_angstrom": 1.334}
{"bond": "C6-P7", "length_angstrom": 1.817}
{"bond": "P7-C8", "length_angstrom": 1.839}
{"bond": "P7-C9", "length_angstrom": 1.839}
{"bond": "C4-O10", "length_angstrom": 1.398}
{"bond": "O10-C11", "length_angstrom": 1.374}
{"bond": "C11:C12", "length_angstrom": 1.391}
{"bond": "C12:C13", "length_angstrom": 1.394}
{"bond": "C13:C14", "length_angstrom": 1.387}
{"bond": "C14:C15", "length_angstrom": 1.393}
{"bond": "C15:C16", "length_angstrom": 1.386}
{"bond": "C16:C11", "length_angstrom": 1.392}

{"angle": "C1-C2-O3", "value_degrees": 121.0}
{"angle": "C2-O3-C4", "value_degrees": 115.1}
{"angle": "O3-C4-C5", "value_degrees": 111.2}
{"angle": "O3-C4-O10", "value_degrees": 112.3}
{"angle": "C5-C4-O10", "value_degrees": 109.1}
{"angle": "C4-C5-C6", "value_degrees": 125.3}
{"angle": "C5-C6-P7", "value_degrees": 121.6}
{"angle": "C6-P7-C8", "value_degrees": 98.5}
{"angle": "C6-P7-C9", "value_degrees": 98.5}
{"angle": "C8-P7-C9", "value_degrees": 98.4}
{"angle": "C4-O10-C11", "value_degrees": 117.7}
{"angle": "O10-C11-C12", "value_degrees": 124.2}
{"angle": "O10-C11-C16", "value_degrees": 115.3}
{"angle": "C12-C11-C16", "value_degrees": 120.6}

C=CO[C@@H](/C=C\P(C)C)S(C)(=O)=O

{"bond": "C1=C2", "length_angstrom": 1.331}
{"bond": "C2-O3", "length_angstrom": 1.366}
{"bond": "O3-C4", "length_angstrom": 1.411}
{"bond": "C4-C5", "length_angstrom": 1.493}
{"bond": "C5=C6", "length_angstrom": 1.337}
{"bond": "C6-P7", "length_angstrom": 1.821}
{"bond": "P7-C8", "length_angstrom": 1.835}
{"bond": "P7-C9", "length_angstrom": 1.836}
{"bond": "C4-S10", "length_angstrom": 1.810}
{"bond": "S10-C11", "length_angstrom": 1.764}
{"bond": "S10=O12", "length_angstrom": 1.431}
{"bond": "S10=O13", "length_angstrom": 1.435}

{"angle": "C1-C2-O3", "value_degrees": 127.7}
{"angle": "C2-O3-C4", "value_degrees": 116.0}
{"angle": "O3-C4-C5", "value_degrees": 112.7}
{"angle": "O3-C4-S10", "value_degrees": 105.8}
{"angle": "C5-C4-S10", "value_degrees": 108.5}
{"angle": "C4-C5-C6", "value_degrees": 124.1}
{"angle": "C5-C6-P7", "value_degrees": 124.5}
{"angle": "C6-P7-C8", "value_degrees": 99.3}
{"angle": "C6-P7-C9", "value_degrees": 98.3}
{"angle": "C8-P7-C9", "value_degrees": 99.6}
{"angle": "C4-S10-C11", "value_degrees": 103.0}
{"angle": "C4-S10-O12", "value_degrees": 109.0}
{"angle": "C4-S10-O13", "value_degrees": 105.9}
{"angle": "C11-S10-O12", "value_degrees": 108.7}